Conformers of N#Cc1ncccc1C(=O)O (computed, isolated molecules, atoms numbered as in the SMILES, hydrogens last, machine-learned potential, ±0.1 kcal/mol)

conformer: shape, ΔE (kcal/mol)
1: C7-C8-C9-O10 -2°; C8-C9-O11-H15 180°, 0.00
2: C7-C8-C9-O10 -179°; C8-C9-O11-H15 -180°, 0.47
3: C7-C8-C9-O10 0°; C8-C9-O11-H15 0°; hydrogen bond O11-H···N1 2.17 Å, 2.85
4: C7-C8-C9-O10 -135°; C8-C9-O11-H15 10°, 7.27